Heats of reaction, computed (isolated molecules, 298.15 K, ±0.6 kcal/mol)

| reaction | reaction enthalpy (kcal/mol) | Gibbs energy of reaction (kcal/mol) | log10 K |
| --- | --- | --- | --- |
| Nc1ccon1 + O[N+](=O)[O-] = Nc1cc([N+](=O)[O-])on1 + O | -21.6 | -20.5 | 15.1 |
| Nc1ccon1 + ClCl = Nc1nocc1Cl + Cl | -25.3 | -24.9 | 18.3 |
| O=C(O)Cc1ccno1 + C = CC(=O)O + Cc1ccno1 | -1.7 | -4.3 | 3.1 |
| O=C(O)Cc1ccno1 + C = CCc1ccno1 + O=CO | 6.1 | 4.2 | -3.0 |
| O=C(O)c1cc(O)on1 + C = Cc1cc(O)on1 + O=CO | 2.9 | 0.6 | -0.4 |
| O=C(O)c1cc(O)on1 + CN = CNC(=O)c1cc(O)on1 + O | -11.2 | -11.0 | 8.1 |
| O=C(O)c1cc(S)no1 + C = Cc1cc(S)no1 + O=CO | 1.8 | -0.5 | 0.4 |
| O=C(O)c1cc(S)no1 + O[N+](=O)[O-] = O=C(O)c1onc(S)c1[N+](=O)[O-] + O | -19.3 | -17.0 | 12.4 |
| O=C(O)c1ccno1 + O[N+](=O)[O-] = O=C(O)c1oncc1[N+](=O)[O-] + O | -19.1 | -17.2 | 12.6 |
| O=C(O)c1ccno1 + CN = CNC(=O)c1ccno1 + O | -10.8 | -10.4 | 7.7 |
| O=Cc1cc(Br)no1 + ClCl = O=Cc1onc(Br)c1Cl + Cl | -22.9 | -22.4 | 16.4 |
| O=Cc1cc(Br)no1 + OO = O=C(O)c1cc(Br)no1 + O | -85.9 | -84.5 | 62.0 |
| O=Cc1cc(Cl)on1 + NO = ON=Cc1cc(Cl)on1 + O | -15.3 | -13.9 | 10.2 |
| O=Cc1cc(Cl)on1 + ClCl = O=Cc1noc(Cl)c1Cl + Cl | -21.9 | -21.5 | 15.8 |
| O=Cc1cc(F)on1 + CO = COC(O)c1cc(F)on1 | -11.1 | 1.3 | -1.0 |
| O=Cc1cc(F)on1 + OO = O=C(O)c1cc(F)on1 + O | -85.1 | -83.7 | 61.3 |